Calculated conformers (gas phase, atoms numbered as in the SMILES, hydrogens last, ±0.4 kJ/mol)

O=C(N[C@]12CCCC[C@@H]1CSCS2)C1CCC1

conformer: shape, ΔE (kJ/mol)
1: O1-C2-N3-C4 6°; C2-N3-C4-C5 -52°; O1-C2-C14-C15 -133°; N3 on C4 axial; S13 on C4 equatorial; C10 on C9 equatorial; N3 on C4 axial; C5 on C4 equatorial; C8 on C9 equatorial, 0.00
2: O1-C2-N3-C4 174°; C2-N3-C4-C5 -52°; O1-C2-C14-C15 -72°; N3 on C4 axial; S13 on C4 equatorial; C10 on C9 equatorial; N3 on C4 axial; C5 on C4 equatorial; C8 on C9 equatorial, 4.66
3: O1-C2-N3-C4 -12°; C2-N3-C4-C5 159°; O1-C2-C14-C15 -131°; N3 on C4 axial; S13 on C4 equatorial; C10 on C9 equatorial; N3 on C4 axial; C5 on C4 equatorial; C8 on C9 equatorial, 13.92
4: O1-C2-N3-C4 20°; C2-N3-C4-C5 -47°; O1-C2-C14-C15 -106°, 16.52

O=C(N[C@]12CCCC[C@H]1OCCC2)c1ncnc2ccncc12

1: O1-C2-N3-C4 -2°; C2-N3-C4-C5 -61°; O1-C2-C14-N15 177°; N3 on C4 axial; C13 on C4 equatorial; O10 on C9 axial; N3 on C4 equatorial; C5 on C4 axial; C8 on C9 equatorial; hydrogen bond N3-H···N15 2.09 Å, 0.00
2: O1-C2-N3-C4 -6°; C2-N3-C4-C5 65°; O1-C2-C14-N15 177°; N3 on C4 equatorial; C13 on C4 axial; O10 on C9 equatorial; N3 on C4 axial; C5 on C4 equatorial; C8 on C9 axial; hydrogen bond N3-H···N15 2.08 Å, 9.87
3: O1-C2-N3-C4 -1°; C2-N3-C4-C5 -175°; O1-C2-C14-N15 176°, 18.36
4: O1-C2-N3-C4 -1°; C2-N3-C4-C5 -60°; O1-C2-C14-N15 -176°; hydrogen bond N3-H···N15 2.09 Å, 22.53

O=C(N[C@]12CCCC[C@@H]1OCCC2)c1ncnc2ccncc12

1: O1-C2-N3-C4 6°; C2-N3-C4-C5 -60°; O1-C2-C14-N15 -166°; N3 on C4 axial; C13 on C4 equatorial; O10 on C9 equatorial; N3 on C4 axial; C5 on C4 equatorial; C8 on C9 equatorial, 0.00
2: O1-C2-N3-C4 6°; C2-N3-C4-C5 -62°; O1-C2-C14-N15 -167°, 26.84
3: O1-C2-N3-C4 8°; C2-N3-C4-C5 -63°; O1-C2-C14-N15 -172°, 26.97